Conformers of C[S@@](=O)c1ccc(-c2ccc(C#N)cc2)s1, calculated (gas phase, atoms numbered as in the SMILES, hydrogens last, ±0.1 kcal/mol):

conformer: shape | ΔE (kcal/mol)
1: C1-S2-C4-C5 101°; C6-C7-C8-C9 152° | 0.00
2: C1-S2-C4-C5 -112°; C6-C7-C8-C9 27° | 0.01
3: C1-S2-C4-C5 -115°; C6-C7-C8-C9 153° | 0.05